# Conformers of CC(C)c1nnncc1C[C@@H]1CNc2nncnc2[C@H](Cl)C1, computed (isolated molecules, atoms numbered as in the SMILES, hydrogens last, machine-learned potential, ±0.1 kcal/mol)

| conformer | shape | relative energy (kcal/mol) |
| --- | --- | --- |
| 1 | C1-C2-C4-N5 -63°; C8-C9-C10-C11 105°; C9-C10-C11-C12 -61° | 0.00 |
| 2 | C1-C2-C4-N5 -56°; C8-C9-C10-C11 -106°; C9-C10-C11-C12 -179° | 1.00 |
| 3 | C1-C2-C4-N5 -62°; C8-C9-C10-C11 105°; C9-C10-C11-C12 -67° | 1.64 |
| 4 | C1-C2-C4-N5 -72°; C8-C9-C10-C11 -80°; C9-C10-C11-C12 -64° | 1.71 |
| 5 | C1-C2-C4-N5 -41°; C8-C9-C10-C11 -23°; C9-C10-C11-C12 -66° | 2.93 |